Effects of one substituent, calculated (isolated molecules)

Length of the C-C bond

substituent,molecule,length of the C-C bond (Å)
carboxy,CCCN(C)C(=O)CC(=O)O,1.517
chloro,CCCN(C)C(=O)CCl,1.519
isopropyl,CCCN(C)C(=O)CC(C)C,1.520
benzyl,CCCN(C)C(=O)CCc1ccccc1,1.522
nitro,CCCN(C)C(=O)C[N+](=O)[O-],1.524

substituent,molecule,length of the C-C bond (Å)
mercapto,CCCCS,1.518
2-oxopropyl,CCCCCC(C)=O,1.523
tert-butyl,CCCCC(C)(C)C,1.523
vinyl,C=CCCCC,1.527
2-furyl,CCCCc1ccco1,1.528

Length of the C=O bond

substituent,molecule,length of the C=O bond (Å)
acetoxy,CC(=O)OCC(=O)Cc1ccc(F)cc1,1.207
amino,NCC(=O)Cc1ccc(F)cc1,1.211
cyanomethyl,N#CCCC(=O)Cc1ccc(F)cc1,1.211
2-oxopropyl,CC(=O)CCC(=O)Cc1ccc(F)cc1,1.211
isopropyl,CC(C)CC(=O)Cc1ccc(F)cc1,1.211